**Enthalpies of isomers (computed, gas phase, 298.15 K, machine-learned potential, ±0.2 kcal/mol)**

**C15H22N2S2**

isomer: enthalpy above the lowest of these (kcal/mol)
- c1snc2c1[C@@H](NC[C@@]13CCCC[C@@H]1SCC3)CC2: 0.0
- c1snc2c1[C@@H](NC[C@]13CCCC[C@H]1SCC3)CC2: 0.2
- c1snc2c1[C@@H](NC[C@]13CCCC[C@@H]1SCC3)CC2: 1.6
- c1snc2c1[C@@H](NC[C@@]13CCCC[C@H]1SCC3)CC2: 1.9

**C9H17N**

- C=C(C)[C@@H]1N[C@H]1C(C)(C)C: 0.0
- C=C(C)[C@@H]1N[C@@H]1C(C)(C)C: 1.9

**C5H11N**

- C/C=C/CCN: 0.0
- C/C=C\CCN: 1.0

**C11H23N3OSSi**

- C[Si](C)(C)N[C@@]12CCC[C@@]13NCS[C@@]3(NO)C2: 0.0
- C[Si](C)(C)N[C@@]12CCC[C@]13NCS[C@]3(NO)C2: 30.1
- C[Si](C)(C)N[C@@]12CCC[C@@]13NCS[C@]3(NO)C2: 30.1